# Pair of linked rings of single atoms of S and Zn, Zn12S12, calculated

Start (Å):
S 3.89 0.07 0.01
Zn 3.22 1.87 0.01
S 1.80 2.98 0.04
Zn 0.03 3.58 0.03
S -1.88 3.27 0.10
Zn -3.10 1.80 0.06
S -3.61 -0.14 0.04
Zn -3.15 -1.80 -0.08
S -1.90 -3.31 0.04
Zn 0.07 -3.69 0.04
S 1.77 -3.19 -0.03
Zn 3.17 -1.83 0.05
S 7.76 0.03 -0.03
Zn 7.09 0.03 1.78
S 5.57 0.03 3.16
Zn 3.92 0.06 3.71
S 1.94 -0.00 3.38
Zn 0.59 -0.03 1.77
S 0.18 0.04 0.04
Zn 0.64 0.02 -1.81
S 2.00 0.03 -3.37
Zn 3.80 0.01 -3.67
S 5.58 0.10 -3.16
Zn 6.85 0.05 -1.82

Relaxed: Zn12S12
Energy released: 629 kcal/mol, ±2%